One bond to hydrogen stretched or pressed: calculated positions (Å) and forces (eV/Å, ±0.009); atoms in the order of the SMILES, hydrogens last

molecule,bond,relaxed length (Å),length (Å),"force on H, away from its neighbour (eV/Å)",energy above the relaxed shape (eV)
COC[C@](O)(C#N)CCCO,C10–H23,1.091,0.959,6.329,0.365
C=C(C)[C@H]1CC[C@H](Oc2ccccc2)C1,C4–H21,1.096,1.008,3.580,0.144

COC[C@](O)(C#N)CCCO:

24
positions, forces
C 3.247 0.008 -1.825 -0.026 0.037 -0.021
O 1.898 -0.049 -1.413 0.017 -0.008 0.006
C 1.791 -0.185 -0.021 0.010 0.023 0.002
C 0.324 -0.347 0.356 -0.041 -0.009 0.022
O 0.336 -0.524 1.752 0.017 0.007 -0.003
C -0.224 -1.563 -0.298 -0.023 -0.060 -0.033
N -0.734 -2.495 -0.758 0.031 0.057 0.027
C -0.489 0.877 -0.092 0.004 -0.003 -0.034
C -2.008 0.734 -0.120 0.082 0.043 0.009
C -2.692 0.500 1.214 6.019 -0.280 0.660
O -2.361 -0.758 1.810 0.068 -0.108 0.063
H 3.777 -0.909 -1.560 0.008 -0.015 0.009
H 3.247 0.126 -2.904 0.007 -0.005 0.012
H 3.760 0.860 -1.367 -0.002 -0.017 -0.007
H 2.171 0.702 0.498 0.000 -0.003 0.000
H 2.342 -1.059 0.338 -0.002 -0.004 -0.003
H -0.582 -0.693 2.025 -0.014 -0.001 -0.010
H -0.195 1.687 0.580 0.001 0.000 0.004
H -0.149 1.138 -1.094 0.009 0.001 -0.004
H -2.422 1.656 -0.537 0.009 -0.016 0.006
H -2.291 -0.064 -0.812 0.000 -0.001 0.009
H -2.384 1.249 1.943 0.108 0.006 -0.003
H -3.643 0.562 1.109 -6.279 0.364 -0.704
H -2.589 -1.459 1.193 -0.002 -0.009 -0.006

C=C(C)[C@H]1CC[C@H](Oc2ccccc2)C1:

33
positions, forces
C 1.028 -1.076 -3.969 0.007 0.028 0.026
C 1.143 0.009 -3.199 -0.066 -0.052 -0.121
C 1.834 1.248 -3.692 0.026 0.000 -0.004
C 0.609 0.084 -1.798 -2.593 -0.569 -2.006
C -0.420 1.211 -1.586 -0.058 -0.010 -0.052
C -1.174 0.833 -0.296 -0.003 -0.012 -0.008
C -0.800 -0.634 -0.002 -0.021 -0.028 0.035
O 0.202 -0.723 1.015 -0.005 0.010 -0.031
C -0.173 -0.496 2.302 0.011 0.001 0.030
C 0.842 -0.621 3.254 -0.014 0.004 0.000
C 0.563 -0.424 4.596 -0.022 0.010 0.003
C -0.728 -0.097 5.011 0.006 -0.011 0.012
C -1.731 0.027 4.062 0.017 0.002 -0.004
C -1.466 -0.168 2.706 0.011 -0.004 -0.008
C -0.148 -1.134 -1.279 -0.068 -0.012 -0.085
H 1.430 -1.087 -4.973 0.007 -0.004 -0.009
H 0.544 -1.977 -3.621 -0.003 0.004 -0.005
H 2.651 1.525 -3.023 -0.003 0.002 -0.002
H 1.146 2.094 -3.722 -0.005 0.003 -0.002
H 2.241 1.102 -4.691 -0.004 -0.001 0.021
H 1.384 0.254 -1.177 2.757 0.609 2.201
H 0.040 2.195 -1.521 0.012 0.007 -0.001
H -1.103 1.222 -2.438 -0.016 0.014 0.003
H -2.251 0.945 -0.415 0.012 0.006 0.006
H -0.875 1.456 0.545 -0.003 -0.001 0.001
H -1.655 -1.245 0.297 0.019 0.018 -0.008
H 1.835 -0.879 2.917 -0.001 0.002 0.000
H 1.356 -0.527 5.324 0.001 0.001 -0.003
H -0.944 0.056 6.058 0.007 -0.001 -0.013
H -2.735 0.283 4.367 -0.005 -0.001 0.002
H -2.262 -0.053 1.988 -0.005 -0.002 0.000
H 0.477 -2.007 -1.097 0.000 0.003 0.007
H -0.932 -1.406 -1.990 0.002 -0.013 0.015